# Computed conformers (isolated molecules, atoms numbered as in the SMILES, hydrogens last, ±0.4 kJ/mol)

## CS/C=C\OC(F)(F)F

conformer: shape | relative energy (kJ/mol)
1: C1-S2-C3-C4 177°; C3-C4-O5-C6 -163°; C4-O5-C6-F7 -179° | 0.0
2: C1-S2-C3-C4 -31°; C3-C4-O5-C6 -173°; C4-O5-C6-F7 -60° | 3.2
3: C1-S2-C3-C4 -180°; C3-C4-O5-C6 0°; C4-O5-C6-F7 -61° | 20.9

14
CS/C=C\OC(F)(F)F conformer 1, 0.0 kJ/mol
C -3.0304 -0.6485 0.1159
S -1.6410 0.4985 0.1308
C -0.3379 -0.6580 0.1762
C 0.9492 -0.3256 0.1472
O 1.2965 1.0173 0.1109
C 2.5607 1.2831 -0.2667
F 2.7296 2.5885 -0.2350
F 3.4587 0.7166 0.5440
F 2.8225 0.8456 -1.4985
H -3.0412 -1.2548 1.0178
H -3.0016 -1.2812 -0.7673
H -3.9307 -0.0405 0.0873
H -0.5931 -1.7051 0.2450
H 1.7587 -1.0359 0.1923

14
CS/C=C\OC(F)(F)F conformer 2, 3.2 kJ/mol
C -0.9366 -1.3350 -1.5564
S -2.2438 -0.8434 -0.4140
C -1.5955 0.5592 0.3942
C -0.3402 0.8755 0.7005
O 0.7163 0.0332 0.3846
C 1.9152 0.4012 0.8746
F 2.2974 1.5992 0.4277
F 2.8016 -0.4949 0.4895
F 1.9189 0.4642 2.2057
H -1.4059 -2.0486 -2.2294
H -0.1037 -1.8029 -1.0452
H -0.5949 -0.4752 -2.1257
H -2.3508 1.2684 0.7016
H -0.0780 1.7992 1.1923

14
CS/C=C\OC(F)(F)F conformer 3, 20.9 kJ/mol
C 1.1467 -1.3114 -2.0695
S 0.7392 0.0928 -1.0173
C -0.2722 -0.7480 0.1308
C -0.9485 -0.3633 1.2168
O -1.0973 0.8612 1.8442
C -0.4995 1.9737 1.3813
F 0.8273 1.8679 1.3665
F -0.8939 2.2859 0.1489
F -0.8301 2.9644 2.1887
H 0.2495 -1.7394 -2.5090
H 1.6970 -2.0666 -1.5143
H 1.7797 -0.9223 -2.8631
H -0.3811 -1.8047 -0.0757
H -1.5168 -1.0904 1.7716

## N#Cc1ccc(S)nn1

conformer: shape; relative energy (kJ/mol)
1: C5-C6-S7-H12 -179°; 0.0
2: C5-C6-S7-H12 -1°; 6.7

12
N#Cc1ccc(S)nn1 conformer 1, 0.0 kJ/mol
N -0.1895 3.4931 -1.6852
C -0.0459 2.4517 -1.2017
C 0.0618 1.1566 -0.5853
C -1.0690 0.5410 -0.0362
C -0.8900 -0.6927 0.5337
C 0.4083 -1.2206 0.5119
S 0.7123 -2.7909 1.2175
N 1.4503 -0.5827 -0.0280
N 1.2776 0.6110 -0.5791
H -2.0309 1.0298 -0.0682
H -1.7058 -1.2402 0.9820
H 2.0208 -2.7561 0.9386

12
N#Cc1ccc(S)nn1 conformer 2, 6.7 kJ/mol
N 0.3924 1.1973 3.7164
C 0.1399 0.7998 2.6594
C -0.1055 0.3260 1.3237
C 0.8779 0.4609 0.3381
C 0.5767 -0.0152 -0.9123
C -0.6890 -0.5909 -1.0832
S -1.2615 -1.2558 -2.5987
N -1.5869 -0.6897 -0.1001
N -1.2976 -0.2312 1.1085
H 1.8268 0.9212 0.5683
H 1.2806 0.0488 -1.7284
H -0.1539 -0.9712 -3.2917

## C#C[C@]1(C)[C@H](N)[C@H](CC)C[C@H]([N+](=O)[O-])[C@H]1/N=C/c1ccccc1

conformer: shape | relative energy (kJ/mol)
1: C3-C5-N6-H29 174°; C5-C7-C8-C9 56°; C10-C11-N12-O13 -78°; C11-C15-N16-C17 -124°; N16-C17-C18-C19 -1°; C2 on C3 equatorial; C4 on C3 axial; N6 on C5 axial; C8 on C7 equatorial; N12 on C11 equatorial; N16 on C15 equatorial | 0.0
2: C3-C5-N6-H29 56°; C5-C7-C8-C9 167°; C10-C11-N12-O13 -74°; C11-C15-N16-C17 -125°; N16-C17-C18-C19 -1°; C2 on C3 equatorial; C4 on C3 axial; N6 on C5 axial; C8 on C7 equatorial; N12 on C11 equatorial; N16 on C15 equatorial | 5.1
3: C3-C5-N6-H29 170°; C5-C7-C8-C9 -90°; C10-C11-N12-O13 -79°; C11-C15-N16-C17 -125°; N16-C17-C18-C19 179°; C2 on C3 equatorial; C4 on C3 axial; N6 on C5 axial; C8 on C7 equatorial; N12 on C11 equatorial; N16 on C15 equatorial | 12.2